Calculated electron affinities of radicals (isolated molecules, 298.15 K, ±0.5 kcal/mol)

radical: anion, electron affinity (kcal/mol)
N#C[CH]Oc1cccc(N)c1: N#C[CH-]Oc1cccc(N)c1, 37.8
NC(=O)[CH]Oc1cccc(Br)c1: NC(=O)[CH-]Oc1cccc(Br)c1, 40.1
N#C[CH]Oc1cccc(O)c1: N#C[CH-]Oc1cccc(O)c1, 41.2
N#CCOc1cccc([NH])c1: N#CCOc1cccc([NH-])c1, 47.2
N#C[CH]Oc1cccc([N+](=O)[O-])c1: N#C[CH-]Oc1cccc([N+](=O)[O-])c1, 49.4
N#Cc1cccc(O[CH]C(=O)O)c1: N#Cc1cccc(O[CH-]C(=O)O)c1, 52.5
N#CCOc1cccc([O])c1: N#CCOc1cccc([O-])c1, 61.4
N#Cc1cccc(OC[S])c1: N#Cc1cccc(OC[S-])c1, 66.7
[NH]C(=O)COc1cccc(Br)c1: [NH-]C(=O)COc1cccc(Br)c1, 78.1
N#Cc1cccc(OCC([O])=O)c1: N#Cc1cccc(OCC(=O)[O-])c1, 97.1